**Computed geometry of C[S@](=O)C1=C[C@H]1C=O, C5H6O2S (gas phase, Å, at the energy minimum)**

14
C[S@](=O)C1=C[C@H]1C=O C5H6O2S
C 1.117 0.974 1.717
S -0.604 1.155 1.219
O -1.444 0.818 2.379
C -0.578 -0.220 0.130
C -1.099 -1.327 -0.279
C 0.055 -0.806 -1.117
C -0.249 -0.178 -2.426
O 0.515 -0.166 -3.361
H 1.754 1.051 0.839
H 1.235 0.015 2.214
H 1.320 1.790 2.406
H -1.805 -2.127 -0.174
H 1.033 -1.273 -1.056
H -1.250 0.292 -2.490

Rotational constants (GHz): 3.842, 0.918, 0.839